# Tautomeric equilibria (computed, gas phase, 298.15 K, ±0.5 kcal/mol)

tautomer A,tautomer B,ΔH (A to B) (kcal/mol),ΔG (A to B) (kcal/mol)
N#CCNC(=O)C(N)[N+](=O)[O-],N#CCNC(=O)C(N)=[N+]([O-])O,3.0,3.5
N#CCNC(=O)C(N)[N+](=O)[O-],N#CCNC(O)=C(N)[N+](=O)[O-],8.5,9.6
N#CCNC(=O)C(N)[N+](=O)[O-],N#CCNC(O)C(=N)[N+](=O)[O-],25.3,25.4
N#CCNC(=O)C(N)[N+](=O)[O-],N#CCN=C(O)C(N)=[N+]([O-])O,13.2,14.0
N#CCNC(=O)C(N)c1ccccc1,N#CCN=C(O)C(N)c1ccccc1,11.8,12.2
N#CCNC(=O)C(N)c1ccccc1,N#CCNC(O)=C(N)c1ccccc1,19.5,20.0
N#CCNC(=O)C(N)c1ccccc1,N#CCNC(O)C(=N)c1ccccc1,18.0,18.5
NC(=O)C(N)C(=O)NCC(=O)O,N=C(O)C(N)C(O)=NCC(=O)O,24.0,24.7
NC(=O)C(N)C(=O)NCC(=O)O,N=C(C(=O)NC=C(O)O)C(N)O,42.7,43.2
NC(=O)C(N)C(=O)NCC(=O)O,N=C(O)C(=N)C(O)NCC(=O)O,39.4,39.8
NC(=O)C(N)C(=O)NCC(=O)O,N=C(O)C(N)C(=O)NC=C(O)O,37.7,38.5
NC(=O)C(N)C(=O)NCC(F)(F)F,N=C(C(N)=O)C(O)NCC(F)(F)F,27.3,27.9
NC(=O)C(N)C(=O)NCC(F)(F)F,N=C(C(=O)NCC(F)(F)F)C(N)O,23.4,23.5
NC(=O)C(N)C(=O)NCC(F)(F)F,N=C(O)C(N)=C(O)NCC(F)(F)F,24.4,25.3
NC(=O)C(N)C(=O)NCC(F)(F)F,N=C(O)C(=N)C(O)NCC(F)(F)F,38.7,39.0
NC(=O)C(N)C(=O)NCF,N=C(O)C(N)C(O)=NCF,24.8,25.4
NC(=O)C(N)C(=O)NCF,N=C(O)C(N)C(=O)NCF,12.5,12.8
NC(=O)C(N)C(=O)NCF,NC(=O)C(N)C(O)=NCF,12.7,12.9
NC(=O)C(N)C(=O)NCF,N=C(C(O)=NCF)C(N)O,36.3,36.6
NC(=O)C(N)C(=O)NCO,N=C(C(O)=NCO)C(N)O,36.4,36.5
NC(=O)C(N)C(=O)NCO,N=C(O)C(N)C(O)=NCO,26.2,27.0
NC(=O)C(N)C(=O)NCO,NC(=O)C(N)=C(O)NCO,11.6,11.8
NC(=O)C(N)C(=O)NCO,N=C(C(N)=O)C(O)NCO,26.4,26.0